Calculated interaction energies (gas phase, molecules kept rigid in the shapes that they have in contact, zero with the same shapes far apart, from a machine-learned potential, ±0.1 kcal/mol)

CC[C@@H](Cl)SC and NC=O, S···H:

distance (Å): interaction energy (kcal/mol)
2.12: -3.8
2.32: -6.3
2.52: -6.9
2.72: -6.5
2.92: -5.8
3.22: -4.7
3.52: -3.6
4.02: -2.4
4.52: -1.6
5.52: -0.7
6.52: -0.4
8.52: -0.1

CC#CCC=S and CNC, C···N:

3.07: -2.3
3.27: -3.9
3.47: -4.3
3.67: -4.1
3.87: -3.6
4.17: -2.9
4.47: -2.2
4.97: -1.4
5.47: -0.9
6.47: -0.4
7.47: -0.2
9.47: -0.1

C[N+](C)(C)C and F, C···F:

2.95: -5.8
3.15: -7.2
3.35: -7.6
3.55: -7.4
3.75: -6.9
4.05: -6.1
4.35: -5.3
4.85: -4.3
5.35: -3.5
6.35: -2.5
7.35: -1.9
9.35: -1.2

COCC(F)F and ClC(Cl)Cl, C···Cl:

3.32: -3.8
3.52: -5.7
3.72: -6.1
3.92: -5.9
4.12: -5.3
4.42: -4.4
4.72: -3.6
5.22: -2.4
5.72: -1.7
6.72: -0.8
7.72: -0.4
9.72: -0.2

CC#N and FF, N···F:

2.35: -0.2
2.55: -1.1
2.75: -1.3
2.95: -1.2
3.15: -1.0
3.45: -0.7
3.75: -0.5
4.25: -0.3
4.75: -0.2
5.75: -0.1
6.75: 0.0
8.75: 0.0

CS(=O)(=O)C=O and Nc1ccccc1, S···C:

3.10: -4.6
3.30: -7.8
3.50: -8.6
3.70: -8.2
3.90: -7.2
4.20: -5.7
4.50: -4.3
5.00: -2.7
5.50: -1.7
6.50: -0.8
7.50: -0.4
9.50: -0.1